# Bond lengths and angles of O=C(CC(F)F)/N=C\[SiH3], computed (isolated molecules, atoms numbered as in the SMILES, hydrogens last)

bond,length (Å)
O1=C2,1.211
C2-C3,1.504
C3-C4,1.504
C4-F5,1.359
C4-F6,1.359
C2-N7,1.413
N7=C8,1.283
C8-Si9,1.905
C3-H10,1.089
C3-H11,1.091
C4-H12,1.087
C8-H13,1.090
Si9-H14,1.470
Si9-H15,1.470
Si9-H16,1.477

angle,value (degrees)
O1-C2-C3,123.5
O1-C2-N7,122.8
C3-C2-N7,113.6
C2-C3-C4,111.9
C3-C4-F5,109.3
C3-C4-F6,109.4
F5-C4-F6,107.1
C2-N7-C8,116.2
N7-C8-Si9,127.9